## Tautomeric equilibria, calculated (isolated molecules, 298.15 K, machine-learned potential, ±1.7 kJ/mol)

tautomer A	tautomer B	ΔH (A to B) (kJ/mol)	ΔG (A to B) (kJ/mol)	B at equilibrium (%)
CCNC(=O)C(=N)CO	CCNC(=O)C(N)C=O	-19	-17	>99
CCN=C(O)C(N)=CO	CCNC(=O)C(N)C=O	-47	-51	>99
CCNC(O)C(=N)C=O	CCNC(=O)C(N)C=O	-107	-107	>99
CCNC(=O)C(N)=CO	CCNC(=O)C(N)C=O	-21	-19	>99
CCNC(O)C(=N)CC	CCNC(=O)C(N)CC	-84	-85	>99
CC=C(N)C(O)NCC	CCNC(=O)C(N)CC	-107	-106	>99
CCN=C(O)C(N)CC	CCNC(=O)C(N)CC	-56	-56	>99
CCNC(O)=C(N)CC	CCNC(=O)C(N)CC	-104	-103	>99
CCN=C(O)C(N)CN	CCNC(=O)C(N)CN	-58	-59	>99
CCNC(O)C(N)=CN	CCNC(=O)C(N)CN	-102	-100	>99
CCNC(O)C(N)C=N	CCNC(=O)C(N)CN	-99	-98	>99
CCNC(O)C(=N)CN	CCNC(=O)C(N)CN	-92	-91	>99
CCNC(O)C(N)C=O	CCNC(=O)C(N)CO	-82	-80	>99
CCNC(O)=C(N)CO	CCNC(=O)C(N)CO	-119	-116	>99
CCN=C(O)C(N)CO	CCNC(=O)C(N)CO	-53	-55	>99
CCNC(O)C(N)=CO	CCNC(=O)C(N)CO	-106	-107	>99